Conformers of C=CN1C[C@@H](F)CC1=O (calculated, isolated molecules, atoms numbered as in the SMILES, hydrogens last, ±0.4 kJ/mol)

conformer: shape; energy above the lowest (kJ/mol)
1: C1-C2-N3-C4 1°; 0.0
2: C1-C2-N3-C4 0°; 4.6
3: C1-C2-N3-C4 176°; 14.1
4: C1-C2-N3-C4 -175°; 18.5